Calculated reaction enthalpies from bond strengths (gas phase, 298.15 K, bond dissociation enthalpies in kJ/mol, ±2 kJ/mol)

COCNC(=O)C(N)Br + water, O → COCNC(=O)O + NCBr: ΔH -14 kJ/mol
  broken: C-C in COCNC(=O)C(N)Br 356, O-H in water, O 496
  formed: C-O in COCNC(=O)O 458, C-H in NCBr 408

COC(O)C(=O)OCNC(C)=O + hydrogen peroxide, OO → methyl hydroperoxide, COO + CC(=O)NCOC(=O)C(O)O: ΔH -11 kJ/mol
  broken: O-C in COC(O)C(=O)OCNC(C)=O 316, O-O in hydrogen peroxide, OO 210
  formed: O-O in methyl hydroperoxide, COO 184, C-O in CC(=O)NCOC(=O)C(O)O 353

ClC1C=COC1 + ammonia, N → NCl + C1=COCC1: ΔH 135 kJ/mol
  broken: Cl-C in ClC1C=COC1 286, N-H in ammonia, N 449
  formed: Cl-N in NCl 256, C-H in C1=COCC1 344